## Bonds broken and formed, computed (isolated molecules, 298.15 K, bond dissociation enthalpies in kJ/mol, machine-learned potential, ±3 kJ/mol)

CCc1cccc(S(=O)(=O)NCBr)c1 + chlorine (ClCl) -> O=S(=O)(NCBr)c1cccc(Cl)c1 + chloroethane (CCCl); broken C-C in CCc1cccc(S(=O)(=O)NCBr)c1 434, Cl-Cl in chlorine (ClCl) 242; formed C-Cl in O=S(=O)(NCBr)c1cccc(Cl)c1 404, C-Cl in chloroethane (CCCl) 354; ΔH 676 - 758 = -82 kJ/mol

CCc1cccc(S(=O)(=O)NCC(C)C)c1 + hydrogen peroxide (OO) -> CCc1cccc(S(=O)(=O)O)c1 + CC(C)CNO; broken S-N in CCc1cccc(S(=O)(=O)NCC(C)C)c1 311, O-O in hydrogen peroxide (OO) 210; formed S-O in CCc1cccc(S(=O)(=O)O)c1 371, N-O in CC(C)CNO 262; ΔH 521 - 633 = -112 kJ/mol

CCc1cccc(S(=O)(=O)NCC(F)(F)F)c1 + chloromethane (CCl) -> CS(=O)(=O)NCC(F)(F)F + CCc1cccc(Cl)c1; broken S-C in CCc1cccc(S(=O)(=O)NCC(F)(F)F)c1 358, C-Cl in chloromethane (CCl) 350; formed S-C in CS(=O)(=O)NCC(F)(F)F 316, C-Cl in CCc1cccc(Cl)c1 406; ΔH 708 - 722 = -14 kJ/mol

CCc1cccc(S(=O)(=O)NCCl)c1 + hydrogen fluoride (F) -> CCc1cccc(S(=O)(=O)NCF)c1 + hydrogen chloride (Cl); broken C-Cl in CCc1cccc(S(=O)(=O)NCCl)c1 338, F-H in hydrogen fluoride (F) 570; formed C-F in CCc1cccc(S(=O)(=O)NCF)c1 468, Cl-H in hydrogen chloride (Cl) 431; ΔH 908 - 899 = 9 kJ/mol